Calculated conformers (isolated molecules, atoms numbered as in the SMILES, hydrogens last, machine-learned potential, ±0.4 kJ/mol):

F/N=C/C=C/c1ccccc1:

conformer: shape | ΔE (kJ/mol)
1: N2-C3-C4-C5 180°; C4-C5-C6-C7 179° | 0.0
2: N2-C3-C4-C5 0°; C4-C5-C6-C7 179° | 13.9

F/N=C/C=C\c1ccccc1:

1: N2-C3-C4-C5 180°; C4-C5-C6-C7 90° | 0.0
2: N2-C3-C4-C5 38°; C4-C5-C6-C7 147° | 13.2
3: N2-C3-C4-C5 -45°; C4-C5-C6-C7 147° | 15.1

F/N=C\C=C/c1ccccc1:

1: N2-C3-C4-C5 -179°; C4-C5-C6-C7 91° | 0.0
2: N2-C3-C4-C5 47°; C4-C5-C6-C7 22° | 12.3

F/N=C\C=C\c1ccccc1:

1: N2-C3-C4-C5 180°; C4-C5-C6-C7 180° | 0.0
2: N2-C3-C4-C5 -1°; C4-C5-C6-C7 176° | 14.5

FC(F)(F)O[C@@H]1CCC[C@@H]2NCC[C@@H]21:

1: F1-C2-O5-C6 -64°; C2-O5-C6-C7 -101°; O5 on C6 axial; N11 on C10 axial; C13 on C14 equatorial | 0.0
2: F1-C2-O5-C6 -58°; C2-O5-C6-C7 -137°; O5 on C6 equatorial; N11 on C10 equatorial; C13 on C14 axial | 0.9
3: F1-C2-O5-C6 -178°; C2-O5-C6-C7 -135°; O5 on C6 equatorial; N11 on C10 equatorial; C13 on C14 axial | 2.8
4: F1-C2-O5-C6 -164°; C2-O5-C6-C7 -66°; O5 on C6 equatorial; N11 on C10 equatorial; C13 on C14 axial | 6.0
5: F1-C2-O5-C6 64°; C2-O5-C6-C7 -138° | 10.0

FC(F)(F)O[C@@H]1CCC[C@@H]2NCC[C@H]21:

1: F1-C2-O5-C6 57°; C2-O5-C6-C7 -106°; O5 on C6 equatorial; N11 on C10 equatorial; C13 on C14 equatorial | 0.0
2: F1-C2-O5-C6 178°; C2-O5-C6-C7 -107°; O5 on C6 equatorial; N11 on C10 equatorial; C13 on C14 equatorial | 0.9
3: F1-C2-O5-C6 166°; C2-O5-C6-C7 44°; O5 on C6 equatorial; N11 on C10 equatorial; C13 on C14 equatorial | 12.6
4: F1-C2-O5-C6 47°; C2-O5-C6-C7 45°; O5 on C6 equatorial; N11 on C10 equatorial; C13 on C14 equatorial | 12.7